**Vibrations, computed (gas phase, harmonic)**

**CC(C)(C)n1nnnc1NO, C5H11N5O**

Vibrational wavenumbers, cm⁻¹: 44, 102, 133, 165, 204, 261, 280, 289, 303, 319, 373, 380, 407, 453, 499, 518, 606, 701, 733, 802, 844, 891, 949, 956, 978, 1020, 1052, 1060, 1067, 1134, 1159, 1190, 1276, 1284, 1292, 1328, 1379, 1406, 1414, 1424, 1441, 1482, 1492, 1495, 1508, 1513, 1528, 1540, 1569, 3044, 3052, 3056, 3126, 3126, 3133, 3137, 3156, 3165, 3519, 3716
Zero-point energy: 4.927 eV
Entropy at 298.15 K (vibrations below 60 cm^-1 counted as 60): 424.3 J/(mol K)
Rotational constants (GHz): 1.448, 1.168, 0.784

**CC(C)(C)n1nnnc1OCc1conn1, C8H12N6O2**

Vibrational wavenumbers, cm⁻¹: 24, 38, 51, 74, 134, 149, 163, 224, 234, 265, 291, 297, 308, 335, 349, 363, 392, 459, 477, 570, 602, 616, 640, 688, 711, 730, 750, 779, 845, 890, 947, 955, 967, 977, 991, 998, 1029, 1050, 1052, 1067, 1124, 1150, 1166, 1184, 1267, 1276, 1288, 1292, 1304, 1344, 1368, 1400, 1408, 1413, 1438, 1451, 1482, 1488, 1492, 1496, 1507, 1510, 1513, 1531, 1600, 1627, 3046, 3049, 3056, 3102, 3126, 3129, 3138, 3139, 3143, 3149, 3170, 3296
Zero-point energy: 5.960 eV
Entropy at 298.15 K (vibrations below 60 cm^-1 counted as 60): 505.1 J/(mol K)
Rotational constants (GHz): 1.049, 0.327, 0.298

**CC(C)(/C=N/O)c1ncc2ncncc2n1, C10H11N5O**

Vibrational wavenumbers, cm⁻¹: 31, 52, 70, 153, 171, 192, 206, 219, 253, 273, 276, 320, 338, 362, 398, 416, 438, 462, 483, 526, 542, 579, 627, 652, 740, 752, 810, 843, 854, 913, 942, 950, 960, 966, 974, 985, 1010, 1017, 1043, 1091, 1145, 1187, 1193, 1255, 1271, 1292, 1310, 1354, 1360, 1378, 1395, 1410, 1433, 1441, 1458, 1485, 1489, 1494, 1509, 1520, 1602, 1611, 1650, 1708, 3039, 3051, 3116, 3132, 3134, 3139, 3142, 3173, 3179, 3202, 3845
Zero-point energy: 5.703 eV
Entropy at 298.15 K (vibrations below 60 cm^-1 counted as 60): 488.2 J/(mol K)
Rotational constants (GHz): 1.072, 0.324, 0.264